Electron affinities of radicals (computed, gas phase, 298.15 K, ±2 kJ/mol)

radical: anion; electron affinity (kJ/mol)
CS[C]1C(=O)NC1CO: CS[C-]1C(=O)NC1CO; 195
CSC1NC(=O)[C]1OC(F)(F)F: CSC1NC(=O)[C-]1OC(F)(F)F; 246
CSC1C(=O)NC1C[O]: CSC1C(=O)NC1C[O-]; 251
CSC1[N]C(=O)C1OC(F)(F)F: CSC1[N-]C(=O)C1OC(F)(F)F; 350